Calculated positions (Å) and forces (kcal/mol/Å, ±0.2), a distorted molecule. Atoms in the order of the SMILES, hydrogens last

C=C(C#N)/C=C\CC#N

Energy above the relaxed shape: 28.2 kcal/mol

atom  x (Å)   y (Å)   z (Å)   Fx (kcal/mol/Å)  Fy (kcal/mol/Å)  Fz (kcal/mol/Å)
C1    -0.481  2.641   -0.771  8.5              -5.2             -5.6
C2    -0.470  1.362   -0.354  -51.8            12.8             42.3
C3    -1.491  0.951   0.573   -14.5            12.1             7.6
N4    -2.318  0.620   1.312   -0.8             -2.3             1.1
C5    0.398   0.326   -0.687  101.7            140.3            -163.3
C6    0.763   -0.856  -0.467  1.7              -116.3           55.3
C7    0.072   -1.661  0.605   3.4              -17.5            4.9
C8    1.010   -2.599  1.223   -1.6             -1.8             2.1
N9    1.767   -3.338  1.689   0.5              0.2              -0.3
H10   0.258   2.988   -1.478  1.0              -0.6             -0.4
H11   -1.219  3.341   -0.413  -0.4             -2.2             0.5
H12   1.142   0.806   -1.638  -46.2            -27.5            58.2
H13   1.549   -1.380  -0.994  -1.8             8.3              -2.7
H14   -0.360  -1.040  1.384   0.4              0.5              -0.2
H15   -0.746  -2.241  0.174   -0.2             -0.9             0.3